# Enthalpies of homolysis, calculated (isolated molecules, 298.15 K, ±0.6 kcal/mol)

## Cc1cccc(S(=O)(=O)NCF)c1

bond: radicals formed | enthalpy of homolysis (kcal/mol)
- C-C: [CH3] + O=S(=O)(NCF)c1c[c]ccc1 | 104.2
- C-S: Cc1c[c]ccc1 + O=[S](=O)NCF | 86.1
- N-S: Cc1cccc([S](=O)=O)c1 + [NH]CF | 73.7
- C-N: Cc1cccc(S([NH])(=O)=O)c1 + [CH2]F | 95.1
- C-F: [CH2]NS(=O)(=O)c1cccc(C)c1 + [F] | 111.8
- C-H: [CH2]c1cccc(S(=O)(=O)NCF)c1 + [H] | 90.2
- C-H: Cc1[c]ccc(S(=O)(=O)NCF)c1 + [H] | 112.9
- C-H: Cc1c[c]cc(S(=O)(=O)NCF)c1 + [H] | 113.1
- C-H: Cc1cc[c]c(S(=O)(=O)NCF)c1 + [H] | 114.7
- N-H: Cc1cccc(S(=O)(=O)[N]CF)c1 + [H] | 105.0
- C-H: Cc1cccc(S(=O)(=O)N[CH]F)c1 + [H] | 99.8
- C-H: Cc1[c]c(S(=O)(=O)NCF)ccc1 + [H] | 114.2

## NCCPCO

- C-N: [NH2] + [CH2]CPCO | 87.7
- C-C: [CH2]N + [CH2]PCO | 80.2
- C-P: [CH2]CN + OC[PH] | 76.7
- C-P: NCC[PH] + [CH2]O | 70.7
- C-O: [CH2]PCCN + [OH] | 90.5
- N-H: [NH]CCPCO + [H] | 100.5
- C-H: N[CH]CPCO + [H] | 91.6
- C-H: NC[CH]PCO + [H] | 95.9
- P-H: NCC[P]CO + [H] | 81.8
- C-H: NCCP[CH]O + [H] | 87.8
- O-H: NCCPC[O] + [H] | 100.4

## FC(F)(F)n1ncc(C#Cc2nnon2)n1

- C-F: [F] + F[C](F)n1ncc(C#Cc2nnon2)n1 | 124.0
- C-N: F[C](F)F + C(#Cc1nnon1)C1=N[N]N=C1 | 95.2
- C-C: FC(F)(F)n1n[c]cn1 + [C]#Cc1nnon1 | 146.6
- C-C: [C]#Cc1cnn(C(F)(F)F)n1 + [c]1nnon1 | 145.8
- C-H: FC(F)(F)n1n[c]c(C#Cc2nnon2)n1 + [H] | 121.3

## CSc1cccc(C(=O)CCc2ccccc2)c1

- C-S: [CH3] + O=C(CCc1ccccc1)c1cccc([S])c1 | 67.4
- C-S: C[S] + O=C(CCc1ccccc1)c1c[c]ccc1 | 86.4
- C-C: CSc1c[c]ccc1 + O=[C]CCc1ccccc1 | 97.9
- C-C: CSc1cccc([C]=O)c1 + [CH2]Cc1ccccc1 | 84.9
- C-C: [CH2]C(=O)c1cccc(SC)c1 + [CH2]c1ccccc1 | 72.1
- C-C: [CH2]CC(=O)c1cccc(SC)c1 + [c]1ccccc1 | 102.6
- C-H: [CH2]Sc1cccc(C(=O)CCc2ccccc2)c1 + [H] | 93.8
- C-H: CSc1[c]ccc(C(=O)CCc2ccccc2)c1 + [H] | 112.1
- C-H: CSc1c[c]cc(C(=O)CCc2ccccc2)c1 + [H] | 112.3
- C-H: CSc1cc[c]c(C(=O)CCc2ccccc2)c1 + [H] | 111.9
- C-H: CSc1cccc(C(=O)[CH]Cc2ccccc2)c1 + [H] | 91.9
- C-H: CSc1cccc(C(=O)C[CH]c2ccccc2)c1 + [H] | 87.7
- C-H: CSc1cccc(C(=O)CCc2[c]cccc2)c1 + [H] | 112.4
- C-H: CSc1cccc(C(=O)CCc2c[c]ccc2)c1 + [H] | 112.6
- C-H: CSc1cccc(C(=O)CCc2cc[c]cc2)c1 + [H] | 113.0
- C-H: CSc1[c]c(C(=O)CCc2ccccc2)ccc1 + [H] | 111.2

## COC(=O)C(NC(=O)c1ccccc1)C(C)=O

- C-O: [CH3] + CC(=O)C(NC(=O)c1ccccc1)C([O])=O | 89.2
- C-O: C[O] + CC(=O)C([C]=O)NC(=O)c1ccccc1 | 100.7
- C-C: CO[C]=O + CC(=O)[CH]NC(=O)c1ccccc1 | 72.6
- C-N: COC(=O)[CH]C(C)=O + [NH]C(=O)c1ccccc1 | 87.7
- C-N: COC(=O)C([NH])C(C)=O + O=[C]c1ccccc1 | 97.7
- C-C: COC(=O)C(N[C]=O)C(C)=O + [c]1ccccc1 | 103.7
- C-C: COC(=O)[CH]NC(=O)c1ccccc1 + C[C]=O | 66.4
- C-C: COC(=O)C([C]=O)NC(=O)c1ccccc1 + [CH3] | 87.9
- C-H: [CH2]OC(=O)C(NC(=O)c1ccccc1)C(C)=O + [H] | 100.2
- C-H: COC(=O)[C](NC(=O)c1ccccc1)C(C)=O + [H] | 83.0
- N-H: COC(=O)C([N]C(=O)c1ccccc1)C(C)=O + [H] | 111.0
- C-H: COC(=O)C(NC(=O)c1[c]cccc1)C(C)=O + [H] | 111.4
- C-H: COC(=O)C(NC(=O)c1c[c]ccc1)C(C)=O + [H] | 112.9
- C-H: COC(=O)C(NC(=O)c1cc[c]cc1)C(C)=O + [H] | 112.9
- C-H: [CH2]C(=O)C(NC(=O)c1ccccc1)C(=O)OC + [H] | 96.6

## CC(=O)Oc1ccc(OC(C)=O)o1

- C-C: [CH3] + CC(=O)Oc1ccc(O[C]=O)o1 | 95.6
- C-O: C[C]=O + CC(=O)Oc1ccc([O])o1 | 52.0
- C-O: CC([O])=O + CC(=O)Oc1cc[c]o1 | 106.1
- C-H: [CH2]C(=O)Oc1ccc(OC(C)=O)o1 + [H] | 98.0
- C-H: CC(=O)Oc1[c]cc(OC(C)=O)o1 + [H] | 121.0

## NCC(=O)NCC(F)F

- C-N: [NH2] + [CH2]C(=O)NCC(F)F | 84.4
- C-C: [CH2]N + O=[C]NCC(F)F | 83.9
- C-N: NC[C]=O + [NH]CC(F)F | 98.9
- C-N: [NH]C(=O)CN + [CH2]C(F)F | 99.6
- C-C: [CH2]NC(=O)CN + F[CH]F | 88.8
- C-F: NCC(=O)NC[CH]F + [F] | 122.0
- N-H: [NH]CC(=O)NCC(F)F + [H] | 100.0
- C-H: N[CH]C(=O)NCC(F)F + [H] | 86.9
- N-H: NCC(=O)[N]CC(F)F + [H] | 111.9
- C-H: NCC(=O)N[CH]C(F)F + [H] | 93.9
- C-H: NCC(=O)NC[C](F)F + [H] | 103.1

## c1ncc2c(n1)COCC2

- C-H: [c]1ncc2c(n1)COCC2 + [H] | 109.0
- C-H: [c]1ncnc2c1CCOC2 + [H] | 106.3
- C-H: [CH]1OCCc2cncnc21 + [H] | 82.4
- C-H: [CH]1Cc2cncnc2CO1 + [H] | 97.1
- C-H: [CH]1COCc2ncncc21 + [H] | 88.9